Calculated heats of reaction (isolated molecules, 298.15 K, machine-learned potential, ±0.03 eV)

reaction: type; reaction enthalpy (eV)
CC(C)(C)COC(=O)NCCc1ccc(Cl)cc1 + Cl = CC(C)(C)COC(=O)NCCc1ccccc1 + ClCl: reverse of the chlorination of the aromatic ring; 1.270
CC(C)(CCl)COC(=O)NCF + Cl = CC(C)(C)COC(=O)NCF + ClCl: reverse of the chlorination of a saturated carbon; 1.245
CC(C)(C)C(Cl)OC(=O)NCO + Cl = CC(C)(C)COC(=O)NCO + ClCl: reverse of the chlorination of a saturated carbon; 1.330
CC(C)(C)C(Cl)OC(=O)NCS(C)(=O)=O + Cl = CC(C)(C)COC(=O)NCS(C)(=O)=O + ClCl: reverse of the chlorination of a saturated carbon; 1.337